Geometry, computed (isolated molecules, Å, at the energy minimum)

16
C5H7N3O
H -1.3859 0.1081 -3.6356
C 0.4218 0.4309 1.2173
N -1.1643 1.4134 -2.0390
H -0.3492 -1.4812 1.8347
C -1.0205 0.2139 -2.6248
H 1.3473 -1.8649 0.3777
C -0.1090 0.3652 -0.1860
H -0.7915 2.4206 -0.2838
C 0.5978 -0.9340 1.8681
O 1.6368 -1.6830 1.2788
N -0.4752 -0.8679 -2.0930
H -0.2554 1.0426 1.8175
H 1.3882 0.9403 1.2063
C -0.6991 1.4771 -0.8083
N -0.0099 -0.7841 -0.8432
H 0.8681 -0.7971 2.9131
SMILES: OCCc1cncnn1

24
C7H12O5
C 0.3645 -1.8240 0.5451
H 1.7244 -3.6563 -0.7550
H 3.2657 -3.0476 -0.0871
C -1.5595 -0.4183 1.2590
H 0.9688 0.1933 -1.0384
H -0.4637 4.3125 -2.3768
H -1.1789 4.2092 -0.7438
H -1.8791 0.6062 1.4343
O 1.6793 -1.8680 0.3010
O -0.3282 -2.8141 0.5991
C -0.1263 -0.4090 0.7367
C -0.3337 3.9360 -1.3692
H 0.5786 4.3273 -0.9267
O -0.0624 2.4046 0.7345
H -0.7689 0.0682 -1.2752
O -2.4674 -0.9810 0.3330
H 0.5176 0.0630 1.4813
O -0.2521 2.5118 -1.4980
C -0.1110 1.8571 -0.3379
H 2.0453 -3.7955 0.9811
C 0.0016 0.3728 -0.5681
H -1.5928 -0.9526 2.2114
C 2.2069 -3.1852 0.0969
H -2.2286 -1.9106 0.2631
SMILES: COC(=O)C[C@@H](CO)C(=O)OC

16
C4H7N3O2
C -0.4828 0.1826 -1.5946
N 0.1803 1.3786 -1.8104
H 1.4673 0.1642 0.2945
H 0.6443 -0.6660 3.0056
H -0.7549 0.4286 3.0675
H 0.7956 1.0058 2.4159
C 0.7402 -0.6500 0.3906
O -1.8448 1.5097 -2.4900
N -0.6326 2.1704 -2.3435
H 1.2565 -1.5214 0.8080
O -0.3260 -0.2602 1.2193
N -1.7127 0.2488 -2.0013
H 0.9631 -1.3529 -1.6177
C 0.1627 -0.9979 -0.9678
C 0.1222 0.1474 2.4930
H -0.5784 -1.7876 -0.8691
SMILES: COCCc1nnon1